**Bonds broken and formed, calculated (gas phase, 298.15 K, bond dissociation enthalpies in kcal/mol, from a machine-learned potential, ±0.5 kcal/mol)**

CCC(=O)C(C)=O + Cl -> CC(=O)C(=O)Cl + CC
Broken: C-C in CCC(=O)C(C)=O 84.1, Cl-H in Cl 103.0
Formed: C-Cl in CC(=O)C(=O)Cl 80.3, C-H in CC 101.0
ΔH = 187.1 - 181.3 = 5.8 kcal/mol

[SiH3]C[SiH3] + S -> [SiH3]C[SiH2]S + [H][H]
Broken: Si-H in [SiH3]C[SiH3] 91.8, S-H in S 90.9
Formed: Si-S in [SiH3]C[SiH2]S 90.4, H-H in [H][H] 104.1
ΔH = 182.7 - 194.5 = -11.8 kcal/mol

NCC=CC(=O)CCc1ccccc1 + ClCl -> Clc1ccccc1 + NCC=CC(=O)CCCl
Broken: C-C in NCC=CC(=O)CCc1ccccc1 103.3, Cl-Cl in ClCl 57.8
Formed: C-Cl in Clc1ccccc1 96.9, C-Cl in NCC=CC(=O)CCCl 84.2
ΔH = 161.1 - 181.1 = -20.0 kcal/mol

CC(=O)OC(=O)COc1ccccc1 + Br -> CC(=O)OC(=O)CBr + Oc1ccccc1
Broken: C-O in CC(=O)OC(=O)COc1ccccc1 60.7, Br-H in Br 87.2
Formed: C-Br in CC(=O)OC(=O)CBr 62.8, O-H in Oc1ccccc1 87.6
ΔH = 147.9 - 150.4 = -2.5 kcal/mol

N#CCNC(=S)NCl + O -> N#CCNC(=S)NO + Cl
Broken: N-Cl in N#CCNC(=S)NCl 51.5, O-H in O 118.6
Formed: N-O in N#CCNC(=S)NO 56.9, Cl-H in Cl 103.0
ΔH = 170.1 - 159.9 = 10.2 kcal/mol